Bonds broken and formed, calculated (gas phase, 298.15 K, bond dissociation enthalpies in kJ/mol, from a machine-learned potential, ±2 kJ/mol)

CN(C)CC=NCN + chlorine (ClCl) → CN(CCl)CC=NCN + hydrogen chloride (Cl): ΔH -138.4 kJ/mol
  broken: C-H in CN(C)CC=NCN 402.5, Cl-Cl in chlorine (ClCl) 242.0
  formed: C-Cl in CN(CCl)CC=NCN 351.8, H-Cl in hydrogen chloride (Cl) 431.1